Enthalpies of isomers, computed (isolated molecules, 298.15 K)

C11H16N2 (±0.01 eV)

isomer: ΔH relative to the lowest isomer listed (eV)
c1nc2c([nH]1)CC[C@H]1CCCC[C@@H]21: 0.039
c1nc2c([nH]1)CC[C@H]1CCCC[C@H]21: 0.000

C14H19NO7S2 (±0.015 eV)

CC(=O)c1noc2c1C[C@H](S(C)(=O)=O)OC[C@H]1CC[C@]21S(C)(=O)=O: 0.225
CC(=O)c1noc2c1C[C@H](S(C)(=O)=O)OC[C@@H]1CC[C@@]21S(C)(=O)=O: 0.212
CC(=O)c1noc2c1C[C@H](S(C)(=O)=O)OC[C@@H]1CC[C@]21S(C)(=O)=O: 0.152
CC(=O)c1noc2c1C[C@H](S(C)(=O)=O)OC[C@H]1CC[C@@]21S(C)(=O)=O: 0.000

C11H16O4 (±0.03 eV)

C=C[C@H](CC(C)=O)OC/C=C\CC(=O)O: 0.566
C=C[C@@H](C[C@@H](C=C)C(=O)OC)C(=O)OC: 0.420
C=C[C@H](C[C@@H](C=C)C(=O)OC)OC(C)=O: 0.186
C[C@H](CCCO)OC(=O)Cc1ccco1: 0.000

C5H10N2O3 (±0.009 eV)

CC(=O)O/C(CCN)=N/O: 0.120
CC(=O)O/C(CCN)=N\O: 0.000

C16H25ClN4O2 (±0.04 eV)

C#C[C@]1(Cl)C[C@H]2NC[C@H]2C[C@@H]1NC(=O)N[C@H]1CCCN[C@@H]1OC: 1.984
CN[C@]1(C)C[C@@H](CCC(=O)OC)C[C@@H]1NCc1cncc(Cl)n1: 0.000

C12H16FNSi (±0.03 eV)

C[Si](C)(C)/C=C/C=N/c1ccc(F)cc1: 0.864
C[Si](C)(C)[C@H](C#N)Cc1ccc(F)cc1: 0.000

C13H19F3N2O3 (±0.013 eV)

C=C[C@]1(O)CN(C(F)(F)F)[C@@]2(C)[C@@H](C)N[C@H](C(=O)O)C[C@@H]21: 0.181
C=C[C@]1(O)CN(C(F)(F)F)[C@]2(C)[C@H](C)N[C@H](C(=O)O)C[C@H]21: 0.140
C=C[C@]1(O)CN(C(F)(F)F)[C@]2(C)[C@@H](C)N[C@H](C(=O)O)C[C@H]21: 0.110
C=C[C@]1(O)CN(C(F)(F)F)[C@@]2(C)[C@H](C)N[C@H](C(=O)O)C[C@H]21: 0.000

C11H7BrN6O4S2 (±0.015 eV)

N#C[C@]1(S(=O)(=O)N[C@H]2C[C@@H]2Br)Cc2nc(C(=O)c3nnon3)sc21: 0.072
N#C[C@]1(S(=O)(=O)N[C@H]2C[C@H]2Br)Cc2nc(C(=O)c3nnon3)sc21: 0.017
N#C[C@]1(S(=O)(=O)N[C@@H]2C[C@H]2Br)Cc2nc(C(=O)c3nnon3)sc21: 0.011
N#C[C@]1(S(=O)(=O)N[C@@H]2C[C@@H]2Br)Cc2nc(C(=O)c3nnon3)sc21: 0.000